**Computed conformers (isolated molecules, atoms numbered as in the SMILES, hydrogens last, ±0.4 kJ/mol)**

**Cc1c2nccnc2nc2c(/C=N/O)ncc(C#C/C=N/O)c12**

| conformer | shape | relative energy (kJ/mol) |
| --- | --- | --- |
| 1 | C10-C11-C12-N13 -179°; C12-N13-O14-H30 180°; C20-N21-O22-H33 180° | 0.00 |
| 2 | C10-C11-C12-N13 -179°; C12-N13-O14-H30 -180°; C20-N21-O22-H33 -180° | 1.42 |

**Cc1c2nccnc2nc2c(/C=N/O)ncc(C#C/C=N\O)c12**

| conformer | shape | relative energy (kJ/mol) |
| --- | --- | --- |
| 1 | C10-C11-C12-N13 177°; C12-N13-O14-H30 180°; C20-N21-O22-H33 -180° | 0.00 |
| 2 | C10-C11-C12-N13 26°; C12-N13-O14-H30 179°; C20-N21-O22-H33 -180° | 9.63 |
| 3 | C10-C11-C12-N13 -26°; C12-N13-O14-H30 -179°; C20-N21-O22-H33 180° | 13.17 |

**Cc1c2nccnc2nc2c(/C=N\O)ncc(C#C/C=N/O)c12**

| conformer | shape | relative energy (kJ/mol) |
| --- | --- | --- |
| 1 | C10-C11-C12-N13 -180°; C12-N13-O14-H30 0°; C20-N21-O22-H33 180°; hydrogen bond O14-H···N15 1.72 Å | 0.00 |
| 2 | C10-C11-C12-N13 -180°; C12-N13-O14-H30 0°; C20-N21-O22-H33 180°; hydrogen bond O14-H···N15 1.73 Å | 1.31 |
| 3 | C10-C11-C12-N13 -139°; C12-N13-O14-H30 176°; C20-N21-O22-H33 -180° | 21.95 |

**Cc1c2nccnc2nc2c(/C=N\O)ncc(C#C/C=N\O)c12**

| conformer | shape | relative energy (kJ/mol) |
| --- | --- | --- |
| 1 | C10-C11-C12-N13 180°; C12-N13-O14-H30 0°; C20-N21-O22-H33 180°; hydrogen bond O14-H···N15 1.73 Å | 0.00 |
| 2 | C10-C11-C12-N13 180°; C12-N13-O14-H30 0°; C20-N21-O22-H33 -180°; hydrogen bond O14-H···N15 1.73 Å | 3.57 |
| 3 | C10-C11-C12-N13 180°; C12-N13-O14-H30 0°; C20-N21-O22-H33 -180°; hydrogen bond O14-H···N15 1.73 Å | 7.24 |